# Computed heats of reaction (gas phase, 298.15 K, ±0.8 kcal/mol)

reaction	type	ΔH (kcal/mol)	Gibbs energy of reaction (kcal/mol)
CN(C)CCc1cccc(Br)c1 + C → CCc1cccc(Br)c1 + CN(C)C	exchange of groups with methane	3.7	1.9
CN(C)CCc1cccc(C#N)c1 + ClCl → CN(CCl)CCc1cccc(C#N)c1 + Cl	chlorination of a saturated carbon	-34.4	-33.8
CN(C)CCc1cccc(C(=O)O)c1 + O[N+](=O)[O-] → CN(C)CCc1cc(C(=O)O)ccc1[N+](=O)[O-] + O	nitration of the aromatic ring with nitric acid	-28.8	-26.4
CN(C)CCc1cccc(C(C)(C)C)c1 + O[N+](=O)[O-] → CN(C)CCc1cc([N+](=O)[O-])cc(C(C)(C)C)c1 + O	nitration of the aromatic ring with nitric acid	-32.1	-30.3
CN(C)CCc1cccc(C(F)(F)F)c1 + ClCl → CN(C)CCc1ccc(Cl)c(C(F)(F)F)c1 + Cl	chlorination of the aromatic ring	-26.2	-25.2
CN(C)CCc1cccc(C(N)=O)c1 + ClCl → CN(C)CCc1cc(Cl)cc(C(N)=O)c1 + Cl	chlorination of the aromatic ring	-28.9	-28.7
CN(C)CCc1cccc(C=O)c1 + ClCl → CN(C)CCc1cc(Cl)cc(C=O)c1 + Cl	chlorination of the aromatic ring	-29.1	-28.3
CN(C)CCc1cccc(Cc2ccccc2)c1 + O[N+](=O)[O-] → CN(C)CCc1cc(Cc2ccccc2)ccc1[N+](=O)[O-] + O	nitration of the aromatic ring with nitric acid	-29.2	-27.3
CN(C)CCc1cccc(N)c1 + O[N+](=O)[O-] → CN(C)CCc1ccc([N+](=O)[O-])c(N)c1 + O	nitration of the aromatic ring with nitric acid	-33.1	-31.4
CN(C)CCc1cccc(S(C)(=O)=O)c1 + C → CCN(C)C + Cc1cccc(S(C)(=O)=O)c1	exchange of groups with methane	3.4	0.0
CN(C)CCc1cccc(S)c1 + ClCl → CN(CCl)CCc1cccc(S)c1 + Cl	chlorination of a saturated carbon	-34.9	-34.1
CN(C)c1cccc(CCC(=O)O)c1 + ClCl → CN(C)c1cc(CCC(=O)O)ccc1Cl + Cl	chlorination of the aromatic ring	-27.2	-26.0